## Enthalpies of isomers, calculated (gas phase, 298.15 K, from a machine-learned potential, ±0.009 eV)

### C11H24N2O

| isomer | enthalpy above the lowest of these (eV) |
| --- | --- |
| CN[C@H]1CCCC[C@]1(NO)C(C)(C)C | 0.000 |
| CN[C@H]1CCCC[C@@]1(NO)C(C)(C)C | 0.132 |

### C4H8N2O2S

| isomer | enthalpy above the lowest of these (eV) |
| --- | --- |
| CC(=O)NC/C(S)=N/O | 0.000 |
| CC(=O)NC/C(S)=N\O | 0.168 |